**Geometry and vibrations of C1C[C@H]2CCNC[C@@]23CCS[C@H]3CCN1, C12H22N2S (calculated, isolated molecules, Å, at the energy minimum)**

37
C12H22N2S
C 1.124 1.260 -2.260
C 0.179 0.102 -1.914
C -0.667 0.392 -0.667
C -2.152 0.138 -0.961
C -3.039 0.526 0.208
N -2.591 -0.185 1.396
C -1.218 0.169 1.722
C -0.249 -0.340 0.636
C -0.350 -1.866 0.528
C 0.115 -2.454 1.853
S 1.428 -1.351 2.469
C 1.192 -0.077 1.159
C 2.378 -0.171 0.187
C 2.800 1.138 -0.472
N 1.712 1.880 -1.083
H 1.885 0.911 -2.973
H 0.543 2.035 -2.764
H -0.479 -0.048 -2.773
H 0.731 -0.829 -1.810
H -0.561 1.459 -0.451
H -2.434 0.725 -1.839
H -2.315 -0.912 -1.211
H -2.987 1.619 0.342
H -4.077 0.262 0.006
H -3.193 0.025 2.180
H -0.964 -0.258 2.690
H -1.079 1.260 1.795
H -1.371 -2.177 0.320
H 0.291 -2.223 -0.280
H -0.699 -2.482 2.575
H 0.516 -3.458 1.741
H 1.223 0.896 1.656
H 3.242 -0.513 0.758
H 2.201 -0.952 -0.551
H 3.230 1.782 0.298
H 3.602 0.910 -1.191
H 2.035 2.806 -1.320

Vibrational wavenumbers, cm⁻¹: 76, 107, 129, 153, 188, 201, 242, 264, 267, 319, 333, 364, 366, 397, 433, 442, 459, 495, 532, 566, 603, 619, 703, 715, 754, 773, 812, 829, 843, 870, 895, 899, 905, 925, 954, 976, 989, 1010, 1023, 1034, 1062, 1064, 1098, 1099, 1120, 1130, 1141, 1162, 1181, 1182, 1186, 1204, 1228, 1231, 1240, 1260, 1277, 1289, 1298, 1307, 1318, 1334, 1338, 1350, 1357, 1374, 1380, 1382, 1388, 1417, 1424, 1432, 1479, 1481, 1484, 1491, 1495, 1498, 1505, 1508, 1509, 1522, 1529, 2928, 2929, 2940, 2953, 3027, 3031, 3040, 3045, 3052, 3054, 3059, 3062, 3067, 3074, 3081, 3098, 3105, 3118, 3122, 3128, 3540, 3550
Zero-point energy: 211.9 kcal/mol
Entropy at 298.15 K (vibrations below 60 cm^-1 counted as 60): 466.9 J/(mol K)
Rotational constants (GHz): 0.650, 0.592, 0.369